# Computed geometry (gas phase, Å, at the energy minimum)

29
C12H11N3O3
C 0.4519 0.8313 2.6191
H -1.1035 -2.3004 -1.8710
H -1.6157 -0.8500 -3.6780
H 5.5214 1.5993 -0.3931
H -0.3763 0.7315 3.3033
H -2.5363 -3.1801 -2.4145
C 3.4313 1.1409 -0.2293
C -2.4625 -1.0886 -3.0388
C 1.7101 1.1654 3.0281
C -2.8894 -1.7429 -0.7943
O -1.3373 0.0934 -0.4714
O -2.7745 0.0693 -2.2393
H -3.3326 -1.2960 -3.6609
N 3.9828 1.6064 2.4530
C 2.3898 1.0223 0.7024
C 4.6658 1.4847 0.2556
H -3.9578 -1.9528 -0.8430
N 1.1328 0.6879 0.2983
C -2.1729 -2.2207 -2.0562
H 1.9609 1.3530 4.0622
C -1.1847 0.2345 0.8368
O -2.0609 0.0860 1.6578
H 3.2456 0.9669 -1.2789
H -2.4944 -2.1497 0.1318
N 4.9321 1.7116 1.5715
C -2.6899 -0.2460 -0.9018
C 2.7250 1.2697 2.0484
C 0.2193 0.6048 1.2356
H -3.3802 0.3683 -0.3333
SMILES: O=C(O[C@@H]1CCCO1)c1ccc2nnccc2n1

26
C10H13F3
H -2.0555 3.8976 -0.1642
C 1.1368 1.6809 -0.5798
H 0.8102 -3.3527 -0.2252
H 0.8367 -1.0995 -1.0964
C -1.8570 3.6088 -1.1882
C -1.0689 2.5719 -1.4693
C -0.3900 1.7157 -0.4532
F -0.2581 -3.3779 2.9075
C 0.4765 -0.6005 -0.1950
F 1.3024 -4.6114 2.0786
H -2.3224 4.1923 -1.9692
C 0.2291 -1.6284 0.8550
F -0.7225 -4.8401 1.3946
H -0.6392 2.0919 0.5426
H 1.4020 0.6668 1.2987
C -0.7918 0.2262 -0.5416
H 1.4144 1.5375 -1.6279
H -0.8908 2.3046 -2.5076
C 0.1868 -3.9297 1.7754
H -0.1464 -1.2660 1.8066
C 1.5164 0.4505 0.2333
H 1.6056 2.5998 -0.2317
H -1.1326 -0.0168 -1.5485
H -1.6186 0.0030 0.1323
C 0.4396 -2.9324 0.7001
H 2.5374 0.1080 0.0732
SMILES: C=C[C@@H]1CC[C@@H](/C=C/C(F)(F)F)C1

28
C13H11N3O
C -0.2730 -0.1665 0.1622
C -0.9842 -2.8563 0.4142
C 2.4422 -1.6597 -1.9078
N 1.9192 0.5552 -1.3218
C -1.7619 -1.8564 1.0556
C -0.1507 3.9692 0.5404
C 0.1153 -2.5271 -0.3320
H -2.6629 -2.9289 2.6765
H 2.3545 2.8270 -1.4053
O 1.6612 4.9547 -0.6562
C 0.4875 -1.1714 -0.4693
H 0.7072 -3.2884 -0.8205
C 1.0613 3.9482 -0.3409
H -3.6750 -2.8036 1.2459
C 3.1232 -2.4782 -2.4734
N 0.0515 1.1512 0.0584
C -2.9578 -2.2641 1.8645
C 1.6057 -0.7173 -1.2212
H -0.3321 5.0034 0.8124
C -1.4037 -0.5365 0.9248
H -1.9743 0.2498 1.3999
H 3.7365 -3.1831 -2.9785
N 1.5327 2.7347 -0.8280
H -1.2728 -3.8934 0.5222
C 1.1095 1.4309 -0.6603
H -1.0081 3.5492 0.0205
H -3.4568 -1.3988 2.2937
H 0.0058 3.3561 1.4243
SMILES: C#Cc1nc(NC(C)=O)nc2cc(C)ccc12